Isomers, calculated (gas phase, 298.15 K):

**C6H4N2S (±0.19 kcal/mol)**

isomer: ΔH relative to the lowest isomer listed (kcal/mol)
C#C/C=C\c1nncs1: 0.0
C#C/C=C/c1nncs1: 0.9

**C11H11N3O (±0.7 kcal/mol)**

NC(=O)c1cc(Cc2ccccc2)n[nH]1: 0.0
N#Cc1ccc([C@@H]2NC(=O)[C@H]2CN)cc1: 17.0
COCc1ccnc(-c2ccncc2)n1: 22.0

**C7H8O2S (±0.5 kcal/mol)**

O=C(O)[C@H]1C=C[C@@H](S)C=C1: 0.0
C=C/C=C(\SC)C(=O)C=O: 32.5
CC#CCC(=S)OC(C)=O: 34.7

**C10H13N3O2 (±0.2 kcal/mol)**

CN(C)CC(=O)O/N=C/c1ccncc1: 0.0
CN(C)CC(=O)O/N=C\c1ccncc1: 2.2

**C9H11NO (±0.2 kcal/mol)**

C=C[C@@H]1C[C@@H](C#N)CCC1=O: 0.0
C=C[C@@H]1C[C@H](C#N)CCC1=O: 0.7

**C5H8BrNO2 (±0.19 kcal/mol)**

NC(=O)[C@@H]1CO[C@@H](Br)C1: 0.0
NC(=O)[C@@H]1CO[C@H](Br)C1: 2.2